Calculated geometry and vibrations (gas phase, Å, at the energy minimum)

Cc1cc(N(C)C)ccc1B(O)O, C9H14BNO2

27
Cc1cc(N(C)C)ccc1B(O)O C9H14BNO2
C 1.9824 -1.7200 -0.9834
C 1.0064 -0.6144 -0.6668
C -0.0246 -0.9136 0.2167
C -0.9954 0.0336 0.5841
N -2.0340 -0.3012 1.4342
C -1.9082 -1.5098 2.2208
C -2.7942 0.7748 2.0348
C -0.8771 1.3219 0.0401
C 0.1497 1.6114 -0.8410
C 1.1183 0.6738 -1.2257
B 2.2202 1.1636 -2.2167
O 3.2834 0.4330 -2.6800
O 2.1326 2.4497 -2.6731
H 2.0075 -1.9393 -2.0527
H 2.9926 -1.4708 -0.6506
H 1.6988 -2.6396 -0.4759
H -0.0667 -1.9123 0.6246
H -1.8577 -2.3861 1.5770
H -1.0211 -1.5025 2.8649
H -2.7907 -1.6121 2.8455
H -3.5709 0.3448 2.6607
H -2.1743 1.4377 2.6494
H -3.2822 1.3741 1.2688
H -1.5802 2.0981 0.2976
H 0.2127 2.6104 -1.2499
H 3.3147 -0.4579 -2.3369
H 2.8579 2.6527 -3.2667

Frequencies (harmonic, cm-1): 28, 58, 72, 144, 149, 178, 199, 222, 266, 272, 286, 314, 328, 410, 443, 452, 514, 517, 546, 557, 564, 599, 657, 668, 727, 751, 829, 854, 900, 988, 991, 1005, 1030, 1040, 1057, 1087, 1095, 1136, 1156, 1175, 1197, 1236, 1272, 1304, 1339, 1382, 1389, 1396, 1412, 1447, 1466, 1488, 1496, 1504, 1507, 1518, 1522, 1536, 1561, 1597, 1655, 2987, 2992, 3019, 3082, 3086, 3091, 3118, 3135, 3144, 3192, 3204, 3222, 3864, 3917
Zero-point energy: 595.4 kJ/mol
Entropy at 298.15 K (vibrations below 60 cm^-1 counted as 60): 476.5 J/(mol K)
Rotational constants (GHz): 1.744, 0.433, 0.350

Cc1cc(N(C)CCN(C)C)nnn1, C9H17N5

31
Cc1cc(N(C)CCN(C)C)nnn1 C9H17N5
C -4.2833 -1.5779 -1.2531
C -3.3149 -0.8701 -0.3619
C -2.2147 -0.2020 -0.8389
C -1.4025 0.4158 0.1233
N -0.3079 1.1460 -0.1888
C 0.1354 1.2047 -1.5660
C 0.6053 1.5637 0.8657
C 1.4636 0.4218 1.3903
N 2.2676 -0.2067 0.3522
C 2.7320 -1.5102 0.7953
C 3.4053 0.6179 -0.0121
N -1.7022 0.2987 1.4355
N -2.7783 -0.3606 1.8129
N -3.5923 -0.9362 0.9582
H -5.2768 -1.1508 -1.1291
H -3.9896 -1.5026 -2.2975
H -4.3433 -2.6274 -0.9708
H -1.9947 -0.1713 -1.8945
H -0.6710 1.5526 -2.2116
H 0.9508 1.9185 -1.6345
H 0.4978 0.2380 -1.9207
H 1.2185 2.3661 0.4585
H 0.0258 1.9686 1.6920
H 0.7947 -0.3296 1.8082
H 2.0908 0.7981 2.2164
H 3.2989 -1.9870 -0.0030
H 1.8786 -2.1401 1.0378
H 3.3787 -1.4436 1.6837
H 3.0764 1.5864 -0.3844
H 3.9706 0.1288 -0.8037
H 4.0808 0.7905 0.8404

Frequencies (harmonic, cm-1): 26, 54, 65, 77, 103, 125, 148, 190, 201, 222, 246, 262, 272, 342, 373, 405, 412, 433, 448, 487, 550, 562, 574, 624, 770, 790, 796, 856, 872, 958, 966, 999, 1014, 1047, 1065, 1067, 1071, 1080, 1092, 1122, 1145, 1152, 1188, 1193, 1220, 1275, 1285, 1309, 1317, 1339, 1388, 1397, 1413, 1420, 1443, 1457, 1468, 1477, 1483, 1485, 1494, 1496, 1502, 1505, 1509, 1510, 1519, 1531, 1575, 1642, 2927, 2941, 2947, 3025, 3053, 3071, 3078, 3081, 3091, 3098, 3123, 3127, 3129, 3130, 3142, 3146, 3218
Zero-point energy: 701.2 kJ/mol
Entropy at 298.15 K (vibrations below 60 cm^-1 counted as 60): 511.1 J/(mol K)
Rotational constants (GHz): 1.337, 0.368, 0.354

Cc1cc(N(CC(=O)CO)Cc2nnns2)sn1, C9H11N5O2S2

29
Cc1cc(N(CC(=O)CO)Cc2nnns2)sn1 C9H11N5O2S2
C 1.6758 -0.7257 4.1532
C 1.3993 -0.0063 2.8728
C 0.1587 -0.0673 2.1800
C 0.2021 0.6981 1.0380
N -0.7897 0.9628 0.1250
C -0.4169 1.5004 -1.1580
C 0.4107 0.5674 -2.0353
O 0.6071 -0.5908 -1.7530
C 0.9890 1.1599 -3.2971
O 1.6596 0.1991 -4.0536
C -2.0358 0.2321 0.2227
C -1.9916 -1.1136 -0.4429
N -2.4725 -1.2792 -1.6519
N -2.2661 -2.5420 -2.0969
N -1.6663 -3.3262 -1.2867
S -1.2825 -2.5333 0.1432
S 1.7740 1.4025 0.9249
N 2.3441 0.7295 2.3261
H 2.6692 -0.4708 4.5098
H 0.9430 -0.4534 4.9118
H 1.6190 -1.8040 4.0059
H -0.6899 -0.6378 2.5235
H -1.3234 1.7553 -1.7102
H 0.1392 2.4334 -1.0205
H 1.6667 1.9709 -3.0058
H 0.1761 1.6101 -3.8768
H 1.6174 -0.6216 -3.5458
H -2.8143 0.8073 -0.2759
H -2.3021 0.1431 1.2735

Frequencies (harmonic, cm-1): 16, 25, 44, 51, 62, 70, 86, 109, 123, 162, 174, 226, 248, 273, 288, 325, 361, 363, 401, 415, 455, 480, 545, 565, 568, 582, 632, 632, 666, 698, 708, 733, 750, 772, 813, 841, 889, 933, 941, 971, 1006, 1022, 1056, 1060, 1074, 1078, 1159, 1176, 1196, 1224, 1266, 1276, 1277, 1317, 1338, 1368, 1383, 1393, 1404, 1443, 1456, 1460, 1462, 1477, 1491, 1492, 1493, 1521, 1589, 1789, 3001, 3023, 3034, 3046, 3076, 3087, 3112, 3133, 3155, 3220, 3734
Zero-point energy: 552.5 kJ/mol
Entropy at 298.15 K (vibrations below 60 cm^-1 counted as 60): 576.7 J/(mol K)
Rotational constants (GHz): 0.446, 0.308, 0.220

Cc1cc(N)c(NO)c(B(O)O)c1C(=O)O, C8H11BN2O5

27
Cc1cc(N)c(NO)c(B(O)O)c1C(=O)O C8H11BN2O5
C -2.2785 -2.1712 0.9559
C -1.3667 -1.1979 0.2622
C -1.6994 -0.7899 -1.0208
C -0.9196 0.1212 -1.7385
N -1.2801 0.5658 -2.9759
C 0.2529 0.6147 -1.1383
N 1.0400 1.5079 -1.9305
O 0.6511 2.8691 -1.6905
C 0.6052 0.2443 0.1542
B 1.9230 0.9107 0.7163
O 1.8716 2.2495 0.9864
O 3.1502 0.3128 0.7176
C -0.2056 -0.6652 0.8613
C 0.1395 -1.0104 2.2485
O -0.3568 -1.8649 2.9413
O 1.1395 -0.2215 2.7333
H -2.6594 -1.7598 1.8882
H -1.7538 -3.0870 1.2175
H -3.1175 -2.4130 0.3067
H -2.5988 -1.1817 -1.4793
H -1.9251 0.0146 -3.5096
H -0.5667 1.0621 -3.4837
H 2.0213 1.4468 -1.6817
H 0.7812 3.0032 -0.7395
H 2.7290 2.5929 1.2510
H 3.1120 -0.6226 0.5174
H 1.3115 -0.5304 3.6306

Frequencies (harmonic, cm-1): 32, 58, 84, 100, 119, 126, 160, 200, 204, 230, 250, 286, 316, 325, 338, 346, 383, 415, 455, 511, 520, 529, 532, 546, 556, 562, 598, 604, 643, 657, 677, 721, 780, 809, 864, 870, 890, 900, 1012, 1038, 1047, 1050, 1062, 1082, 1101, 1170, 1238, 1266, 1303, 1336, 1367, 1387, 1406, 1418, 1428, 1460, 1473, 1486, 1498, 1515, 1614, 1624, 1655, 1788, 3054, 3130, 3136, 3169, 3487, 3576, 3680, 3713, 3786, 3839, 3888
Zero-point energy: 541.2 kJ/mol
Entropy at 298.15 K (vibrations below 60 cm^-1 counted as 60): 521.3 J/(mol K)
Rotational constants (GHz): 0.655, 0.530, 0.318

Cc1cc(N)c(OC(F)(F)F)cc1OCC(=O)O, C10H10F3NO4

28
Cc1cc(N)c(OC(F)(F)F)cc1OCC(=O)O C10H10F3NO4
C 0.1057 1.7704 -2.7057
C -0.1760 0.6978 -1.6971
C -0.8411 -0.4671 -2.0402
C -1.0999 -1.4852 -1.1152
N -1.8125 -2.6310 -1.4679
C -0.6614 -1.2767 0.1818
O -0.8370 -2.3212 1.1048
C -1.8290 -2.1587 2.0031
F -1.9279 -3.2796 2.6967
F -3.0025 -1.9059 1.4316
F -1.5861 -1.1614 2.8576
C 0.0208 -0.1284 0.5679
C 0.2516 0.8609 -0.3723
O 0.8924 2.0448 -0.1076
C 1.3688 2.2380 1.1903
C 2.6042 1.4106 1.4849
O 3.2271 0.7689 0.6893
O 2.9271 1.5147 2.7897
H -0.3383 2.7175 -2.4015
H 1.1782 1.9363 -2.7988
H -0.2927 1.4935 -3.6790
H -1.1770 -0.5964 -3.0617
H -1.6887 -2.9016 -2.4291
H -1.6571 -3.4075 -0.8451
H 0.3608 -0.0581 1.5890
H 0.6092 2.0393 1.9495
H 1.6482 3.2875 1.2674
H 3.7331 0.9986 2.9173

Frequencies (harmonic, cm-1): 22, 32, 37, 59, 70, 75, 122, 145, 194, 212, 249, 256, 274, 286, 309, 328, 366, 397, 448, 456, 476, 505, 513, 531, 580, 604, 623, 640, 651, 670, 686, 699, 718, 754, 773, 851, 864, 873, 881, 930, 1024, 1053, 1065, 1093, 1113, 1150, 1184, 1205, 1218, 1259, 1269, 1282, 1295, 1305, 1323, 1333, 1388, 1419, 1432, 1462, 1486, 1489, 1507, 1555, 1650, 1658, 1686, 1844, 3046, 3050, 3113, 3116, 3135, 3170, 3227, 3561, 3664, 3771
Zero-point energy: 530.9 kJ/mol
Entropy at 298.15 K (vibrations below 60 cm^-1 counted as 60): 556.4 J/(mol K)
Rotational constants (GHz): 0.536, 0.300, 0.217